## Isomers of C9H9NO2 (computed, isolated molecules, 298.15 K, ±0.5 kcal/mol)

isomer,relative enthalpy (kcal/mol)
CC(=O)c1ccnc(C(C)=O)c1,0.0
CC(=O)c1ccc(C(C)=O)nc1,0.1
O=C(O)c1ccc(C2CC2)nc1,3.8
O=C(O)c1ccnc(C2CC2)c1,5.0
O=C(O)c1ccc(C2CC2)cn1,5.2
C=Cc1ccnc(OC(C)=O)c1,6.5
C=Cc1ccc(OC(C)=O)nc1,6.9
C=Cc1cc(OC(C)=O)ccn1,8.3
C=Cc1ccc(C(=O)OC)cn1,8.3
C=Cc1cc(C(=O)OC)ccn1,9.3
C=Cc1ccc(OC(C)=O)cn1,9.6
C=Cc1ccnc(C(=O)OC)c1,11.8